# Electron affinities of radicals, calculated (gas phase, 298.15 K, machine-learned potential, ±0.4 kcal/mol)

radical: anion; electron affinity (kcal/mol)
CC1CCC[N]C1: CC1CCC[N-]C1; 17.8
CC1CC[N]C(C)C1: CC1CC[N-]C(C)C1; 20.9
CC1CC[N]CN1: CC1CC[N-]CN1; 23.7
CC1CCNC[N]1: CC1CCNC[N-]1; 24.8